Enthalpies of homolysis (computed, isolated molecules, 298.15 K, ±2 kJ/mol):

CC(=O)OC(CCCl)Cc1ccccc1:

bond	radicals formed	enthalpy of homolysis (kJ/mol)
C-C	[CH3] (methyl radical) + O=[C]OC(CCCl)Cc1ccccc1	393.5
C-O	C[C]=O (acetyl radical) + [O]C(CCCl)Cc1ccccc1	421.2
C-O	CC([O])=O + ClCC[CH]Cc1ccccc1	381.3
C-C	CC(=O)O[CH]Cc1ccccc1 + [CH2]CCl	377.7
C-C	[CH2]C(Cc1ccccc1)OC(C)=O + [CH2]Cl	377.1
C-Cl	[CH2]CC(Cc1ccccc1)OC(C)=O + [Cl] (chlorine atom)	356.7
C-C	CC(=O)O[CH]CCCl + [CH2]c1ccccc1 (benzyl radical)	328.6
C-C	[CH2]C(CCCl)OC(C)=O + [c]1ccccc1 (phenyl radical)	437.7
C-H	[CH2]C(=O)OC(CCCl)Cc1ccccc1 + [H] (hydrogen atom)	412.2
C-H	CC(=O)O[C](CCCl)Cc1ccccc1 + [H] (hydrogen atom)	417.3
C-H	CC(=O)OC([CH]CCl)Cc1ccccc1 + [H] (hydrogen atom)	417.2
C-H	CC(=O)OC(C[CH]Cl)Cc1ccccc1 + [H] (hydrogen atom)	409.2
C-H	CC(=O)OC([CH]c1ccccc1)CCCl + [H] (hydrogen atom)	378.5
C-H	CC(=O)OC(CCCl)Cc1[c]cccc1 + [H] (hydrogen atom)	470.7
C-H	CC(=O)OC(CCCl)Cc1c[c]ccc1 + [H] (hydrogen atom)	471.4
C-H	CC(=O)OC(CCCl)Cc1cc[c]cc1 + [H] (hydrogen atom)	472.5

NCOB(O)c1ccccc1Br:

bond	radicals formed	enthalpy of homolysis (kJ/mol)
C-N	[NH2] (amino radical) + [CH2]OB(O)c1ccccc1Br	377.3
C-O	[CH2]N + [O]B(O)c1ccccc1Br	395.0
B-O	NC[O] + O[B]c1ccccc1Br	583.4
B-O	NCO[B]c1ccccc1Br + [OH] (hydroxyl radical)	625.6
C-B	NCO[B]O + Brc1[c]cccc1	504.9
C-Br	NCOB(O)c1[c]cccc1 + [Br] (bromine atom)	337.9
N-H	[NH]COB(O)c1ccccc1Br + [H] (hydrogen atom)	433.7
C-H	N[CH]OB(O)c1ccccc1Br + [H] (hydrogen atom)	402.8
O-H	NCOB([O])c1ccccc1Br + [H] (hydrogen atom)	480.1
C-H	NCOB(O)c1[c]cccc1Br + [H] (hydrogen atom)	471.7
C-H	NCOB(O)c1c[c]ccc1Br + [H] (hydrogen atom)	473.2
C-H	NCOB(O)c1cc[c]cc1Br + [H] (hydrogen atom)	471.8
C-H	NCOB(O)c1ccc[c]c1Br + [H] (hydrogen atom)	475.3

NCOC(=O)C(N)C(=O)O:

bond	radicals formed	enthalpy of homolysis (kJ/mol)
C-N	[NH2] (amino radical) + [CH2]OC(=O)C(N)C(=O)O	385.1
C-O	[CH2]N + NC(C([O])=O)C(=O)O	375.4
C-O	NC[O] + NC([C]=O)C(=O)O	420.3
C-C	NCO[C]=O + N[CH]C(=O)O	295.4
C-N	NCOC(=O)[CH]C(=O)O + [NH2] (amino radical)	331.8
C-C	N[CH]C(=O)OCN + O=[C]O	293.5
C-O	NCOC(=O)C(N)[C]=O + [OH] (hydroxyl radical)	458.4
N-H	[NH]COC(=O)C(N)C(=O)O + [H] (hydrogen atom)	443.2
C-H	N[CH]OC(=O)C(N)C(=O)O + [H] (hydrogen atom)	407.9
C-H	NCOC(=O)[C](N)C(=O)O + [H] (hydrogen atom)	313.9
N-H	[NH]C(C(=O)O)C(=O)OCN + [H] (hydrogen atom)	433.0
O-H	NCOC(=O)C(N)C([O])=O + [H] (hydrogen atom)	469.3

N#Cc1ccc(C2=CC2)cc1:

bond	radicals formed	enthalpy of homolysis (kJ/mol)
C-C	[C]#N + [c]1ccc(C2=CC2)cc1	559.5
C-C	N#Cc1cc[c]cc1 + [C]1=CC1	494.6
C-H	N#Cc1[c]cc(C2=CC2)cc1 + [H] (hydrogen atom)	479.1
C-H	N#Cc1c[c]c(C2=CC2)cc1 + [H] (hydrogen atom)	477.9
C-H	N#Cc1ccc(C2=[C]C2)cc1 + [H] (hydrogen atom)	459.7
C-H	N#Cc1ccc(C2=C[CH]2)cc1 + [H] (hydrogen atom)	388.7